Enthalpies of isomers of C10H11NO3, computed (isolated molecules, 298.15 K, from a machine-learned potential, ±0.2 kcal/mol)

{"isomer": "COC(=O)C/C(=N\\O)c1ccccc1", "relative_enthalpy_kcal_per_mol": 0.0}
{"isomer": "COC(=O)C/C(=N/O)c1ccccc1", "relative_enthalpy_kcal_per_mol": 2.0}